Electron affinities of radicals, calculated (isolated molecules, 298.15 K, ±0.5 kcal/mol):

radical: anion; electron affinity (kcal/mol)
- O=C([CH]c1ccc(F)cc1)C=CO: O=C(C=CO)[CH-]c1ccc(F)cc1; 57.2
- [CH2]C(=O)CC=CC(=O)CCO: [CH2-]C(=O)CC=CC(=O)CCO; 61.0
- CC(=O)CC=CC(=O)[CH]CO: CC(=O)CC=CC(=O)[CH-]CO; 61.0
- CC(=O)CC=CC(=O)CC[O]: CC(=O)CC=CC(=O)CC[O-]; 64.2
- CC(=O)[CH]C=CC(=O)CCO: CC(=O)[CH-]C=CC(=O)CCO; 64.8
- [O]C=CC(=O)Cc1ccc(F)cc1: O=C(C=C[O-])Cc1ccc(F)cc1; 73.7